## Computed bonds broken and formed (gas phase, 298.15 K, bond dissociation enthalpies in kJ/mol, from a machine-learned potential, ±2 kJ/mol)

CC(=S)CC#N + Br → CC(=S)Br + CC#N: ΔH 4.9 kJ/mol
  broken: C-C in CC(=S)CC#N 313.9, Br-H in Br 364.7
  formed: C-Br in CC(=S)Br 270.6, C-H in CC#N 403.1

C=CC(=O)Cc1ccc(C(F)(F)F)cc1 + N → C=CC(=O)Cc1ccc(N)cc1 + FC(F)F: ΔH 29.6 kJ/mol
  broken: C-C in C=CC(=O)Cc1ccc(C(F)(F)F)cc1 463.3, N-H in N 448.6
  formed: C-N in C=CC(=O)Cc1ccc(N)cc1 436.2, C-H in FC(F)F 446.1